# Snake of single atoms of O, O12, computed

Start (Å):
O -0.00 0.05 -0.01
O 0.61 0.99 -0.15
O 1.58 1.70 0.10
O 2.31 0.81 0.05
O 2.94 -0.18 0.02
O 3.57 -1.14 0.05
O 4.53 -1.45 -0.05
O 5.32 -0.56 -0.10
O 5.89 0.23 -0.05
O 6.52 1.15 -0.06
O 7.65 1.39 0.06
O 8.38 0.51 -0.03

Relaxed: 6 O2
Energy released: 1367 kcal/mol, ±2%

Relaxed positions (Å):
O -1.89 0.30 -0.34
O -2.21 1.45 -0.56
O 0.72 2.58 0.24
O 1.13 1.45 0.34
O 2.55 -1.28 0.25
O 2.40 -2.48 0.24
O 5.50 -3.03 -0.09
O 5.72 -1.84 -0.19
O 7.25 0.87 -0.20
O 7.22 2.07 -0.08
O 10.40 2.31 0.12
O 10.52 1.11 0.10

---

# Stick-man of single atoms of F and Li, Li11F7

Start (Å):
Li (0.85, 1.45, -0.00); F (-0.92, 1.50, 0.01); F (-1.77, 0.09, 0.01); F (-0.73, -1.49, 0.05); F (0.73, -1.55, 0.01); Li (0.03, -3.61, -0.00); F (-0.08, -5.42, -0.05); Li (-0.01, -7.05, -0.04); Li (-4.01, -3.30, -0.02); Li (-2.38, -3.38, -0.01); Li (2.62, -2.12, 0.05); Li (4.07, -1.33, -0.16); Li (-2.98, -11.84, 0.07); Li (-2.11, -10.39, -0.05); Li (-1.20, -9.20, -0.01); F (1.30, -9.14, -0.01); Li (2.15, -10.47, -0.04); F (2.99, -11.75, -0.07)

Relaxed: Li11F7
Energy released: 3392 kJ/mol, ±2%

Relaxed positions (Å):
Li -1.79 -0.08 0.56
F -3.34 0.59 0.61
F -3.84 -2.21 -0.29
F -0.93 -1.53 0.23
F 1.59 -3.98 0.08
Li 0.20 -2.88 0.03
F -1.02 -4.13 -0.44
Li 0.32 -5.28 -0.36
Li -4.38 -0.67 0.12
Li -2.25 -2.85 -0.28
Li 3.13 -4.67 0.32
Li 5.29 -6.52 0.58
Li 1.39 -10.94 -0.07
Li -1.44 -11.25 -0.39
Li 0.29 -8.63 -0.42
F 0.86 -6.95 -0.35
Li 2.51 -7.65 -0.05
F 1.96 -9.34 -0.14

Heated to 2200 K, 1.5 ps at each temperature: Li6F5, Li3F and Li2F

---

# Table of single atoms of B and N, B18N4

Start (Å):
B -2.86 -1.87 -0.02
B -1.57 -1.88 -0.04
B -0.10 -1.99 -0.05
B 1.16 -1.86 0.03
B 2.54 -1.92 -0.00
B 2.98 -0.85 -0.07
B 2.89 0.42 0.01
B 2.85 1.77 -0.08
B 1.56 1.96 0.05
B 0.07 1.90 -0.08
B -1.17 1.83 0.01
B -2.55 1.99 0.02
B -2.79 0.88 -0.03
B -2.93 -0.61 0.01
N -3.01 -1.75 -1.39
N -2.83 -1.92 -2.85
B -2.81 1.90 -1.49
B -2.77 1.88 -2.82
N 2.86 -1.94 -1.58
N 2.93 -1.98 -2.84
B 2.82 1.97 -1.41
B 2.78 1.89 -2.75

Relaxed: B18N4
Energy released: 4396 kJ/mol, ±2%

Relaxed positions (Å):
B -2.56 -0.96 -1.63
B -1.18 -1.34 -2.25
B 0.21 -0.63 -2.20
B 1.83 -0.67 -2.08
B 3.27 -1.20 -1.87
B 2.47 -1.02 -0.53
B 1.82 -0.72 0.93
B 1.02 -0.17 2.13
B -0.01 0.98 2.15
B -0.39 1.98 0.98
B -1.05 3.02 0.05
B -2.00 3.21 -1.16
B -1.58 1.59 -0.82
B -1.00 0.02 -1.21
N -3.28 -1.70 -0.57
N -3.87 -2.25 0.19
B -2.65 2.18 -2.08
B -2.67 0.62 -1.97
N 4.46 -1.70 -2.47
N 5.40 -2.07 -2.94
B 0.84 0.74 0.71
B 0.97 -0.07 -0.72

Heated to 2200 K, 1.5 ps at each temperature: B18 and 2 N2